Calculated reaction enthalpies from bond strengths (gas phase, 298.15 K, bond dissociation enthalpies in kJ/mol, ±2 kJ/mol):

CC(=O)CSCC=O + hydrogen bromide, Br → O=CCBr + CC(=O)CS
Broken: C-S in CC(=O)CSCC=O 284, Br-H in hydrogen bromide, Br 365
Formed: C-Br in O=CCBr 256, S-H in CC(=O)CS 367
ΔH = 649 - 623 = 26 kJ/mol